Geometry, computed (gas phase, Å, at the energy minimum)

28
C11H13NO3
H 2.0877 -0.8072 1.1554
H -1.3966 -2.2724 2.2504
C -0.2250 2.4891 0.5082
H -2.9339 -2.9442 1.6617
N 1.7314 1.0926 0.4249
H -3.4668 1.6914 1.1467
C -0.4742 0.1246 0.8668
H 2.2825 -0.8985 -4.0918
C -2.4045 1.5783 0.9921
O 1.9317 -0.9489 -0.8416
H -0.0562 -0.8699 0.8955
C -1.5878 2.6633 0.7035
H 0.7716 -1.2108 -3.2056
C -1.8429 0.3062 1.0741
O -3.9359 -0.6846 1.5216
C -2.7435 -0.8527 1.3634
H 2.1235 -2.3185 -3.0236
C 1.8576 -1.2743 -3.1684
H -2.0106 3.6555 0.6326
O 3.0484 0.5304 -2.1100
H 3.4235 -0.0351 0.2611
C 0.3488 1.2174 0.5917
C -2.1411 -2.2331 1.4553
H -1.6422 -2.4984 0.5232
C 2.3485 -0.1725 0.3148
H 0.4084 3.3411 0.2968
C 2.3582 -0.4550 -2.0190
H 2.1393 1.7863 -0.1798

Structure: CC(=O)OCNc1cccc(C(C)=O)c1

26
C10H10F3NO2
C 2.9428 0.5505 0.6659
H -2.7409 -3.7803 0.4317
F 2.5759 1.9760 -3.1874
H -2.6014 0.5155 2.0108
C -2.2996 -1.7578 0.8947
C 0.5336 0.6220 0.8842
C 0.4376 0.9794 -0.4594
C 1.8023 0.4017 1.4350
H -2.0516 1.4214 0.5762
C 1.5959 1.1372 -1.2153
H 1.8831 0.1255 2.4781
C -2.5900 -2.8442 -0.0933
C 2.8535 0.9267 -0.6717
C -1.8957 0.5380 1.1868
H -0.4727 -0.1323 2.4775
H 3.7394 1.0522 -1.2741
N -0.5834 0.5100 1.7106
C 1.4512 1.4755 -2.6692
H -1.7520 -2.9333 -0.7822
O -2.1542 -1.9094 2.0829
H -3.4708 -2.5876 -0.6768
H 3.9117 0.3807 1.1127
F 1.1335 0.3939 -3.3980
F 0.4812 2.3747 -2.8798
O -2.2061 -0.5587 0.2898
H -0.5232 1.1227 -0.9298

Structure: CC(=O)OCNc1cccc(C(F)(F)F)c1